Bond dissociation enthalpy by substituent (computed, isolated molecules, 298.15 K, from a machine-learned potential, ±0.5 kcal/mol)

substituent	molecule	product	bond dissociation enthalpy (kcal/mol)
ethyl	CC#CCCC	[CH2]C#CCCC + [H]	90.7
methylthio	CC#CCSC	[CH2]C#CCSC + [H]	90.7
aminomethyl	CC#CCCN	[CH2]C#CCCN + [H]	90.8
vinyl	C=CCC#CC	[CH2]C#CCC=C + [H]	90.9
carbamoyl	CC#CCC(N)=O	[CH2]C#CCC(N)=O + [H]	91.2
methoxycarbonyl	CC#CCC(=O)OC	[CH2]C#CCC(=O)OC + [H]	91.3
acetoxy	CC#CCOC(C)=O	[CH2]C#CCOC(C)=O + [H]	91.3
formyl	CC#CCC=O	[CH2]C#CCC=O + [H]	91.4
carboxy	CC#CCC(=O)O	[CH2]C#CCC(=O)O + [H]	91.5
trifluoromethyl	CC#CCC(F)(F)F	[CH2]C#CCC(F)(F)F + [H]	91.7
cyano	CC#CCC#N	[CH2]C#CCC#N + [H]	91.9
nitro	CC#CC[N+](=O)[O-]	[CH2]C#CC[N+](=O)[O-] + [H]	91.9

substituent	molecule	product	bond dissociation enthalpy (kcal/mol)
isopropyl	COCOc1cccc(C(C)C)c1	COCOc1cc[c]c(C(C)C)c1 + [H]	113.1
vinyl	C=Cc1cccc(OCOC)c1	C=Cc1[c]ccc(OCOC)c1 + [H]	113.3
hydroxymethyl	COCOc1cccc(CO)c1	COCOc1cc[c]c(CO)c1 + [H]	113.6
cyclopropyl	COCOc1cccc(C2CC2)c1	COCOc1cc[c]c(C2CC2)c1 + [H]	113.6
acetamido	COCOc1cccc(NC(C)=O)c1	COCOc1cc[c]c(NC(C)=O)c1 + [H]	114.0
methylthio	COCOc1cccc(SC)c1	COCOc1cc[c]c(SC)c1 + [H]	114.2
carboxy	COCOc1cccc(C(=O)O)c1	COCOc1cc[c]c(C(=O)O)c1 + [H]	114.7
ethynyl	C#Cc1cccc(OCOC)c1	C#Cc1[c]ccc(OCOC)c1 + [H]	114.8
bromo	COCOc1cccc(Br)c1	COCOc1cc[c]c(Br)c1 + [H]	114.9
trifluoromethyl	COCOc1cccc(C(F)(F)F)c1	COCOc1cc[c]c(C(F)(F)F)c1 + [H]	115.0
cyano	COCOc1cccc(C#N)c1	COCOc1cc[c]c(C#N)c1 + [H]	115.4
nitro	COCOc1cccc([N+](=O)[O-])c1	COCOc1cc[c]c([N+](=O)[O-])c1 + [H]	116.3

substituent	molecule	product	bond dissociation enthalpy (kcal/mol)
acetoxy	CC(=O)Oc1ccc(CO)s1	CC(=O)Oc1c[c]c(CO)s1 + [H]	115.1
cyclopropyl	OCc1ccc(C2CC2)s1	OCc1[c]cc(C2CC2)s1 + [H]	115.1
aminomethyl	NCc1ccc(CO)s1	NCc1c[c]c(CO)s1 + [H]	115.1
isopropyl	CC(C)c1ccc(CO)s1	CC(C)c1c[c]c(CO)s1 + [H]	115.2
methyl	Cc1ccc(CO)s1	Cc1c[c]c(CO)s1 + [H]	115.2
formyl	O=Cc1ccc(CO)s1	O=Cc1c[c]c(CO)s1 + [H]	115.3
phenyl	OCc1ccc(-c2ccccc2)s1	OCc1[c]cc(-c2ccccc2)s1 + [H]	115.3
fluoro	OCc1ccc(F)s1	OCc1[c]cc(F)s1 + [H]	115.4
vinyl	C=Cc1ccc(CO)s1	C=Cc1c[c]c(CO)s1 + [H]	115.4
methylsulfonyl	CS(=O)(=O)c1ccc(CO)s1	CS(=O)(=O)c1c[c]c(CO)s1 + [H]	115.8
trifluoromethyl	OCc1ccc(C(F)(F)F)s1	OCc1[c]cc(C(F)(F)F)s1 + [H]	116.1
cyano	N#Cc1ccc(CO)s1	N#Cc1c[c]c(CO)s1 + [H]	116.2